Computed bond strengths (gas phase, 298.15 K, machine-learned potential, ±2 kJ/mol)

NCC1CC1C=Cc1cccs1

bond: radicals formed | bond dissociation enthalpy (kJ/mol)
C-N: amino radical, [NH2] + [CH2]C1CC1C=Cc1cccs1 | 349.5
C-C: [CH2]N + [CH]1CC1C=Cc1cccs1 | 385.1
C-C: NCC1[CH]C1 + [CH]=Cc1cccs1 | 469.4
C-C: [CH]=CC1CC1CN + [c]1cccs1 | 517.5
N-H: [NH]CC1CC1C=Cc1cccs1 + hydrogen atom, [H] | 424.9
C-H: N[CH]C1CC1C=Cc1cccs1 + hydrogen atom, [H] | 378.2
C-H: NC[C]1CC1C=Cc1cccs1 + hydrogen atom, [H] | 444.8
C-H: NCC1[CH]C1C=Cc1cccs1 + hydrogen atom, [H] | 457.8
C-H: NCC1C[C]1C=Cc1cccs1 + hydrogen atom, [H] | 374.2
C-H: NCC1CC1[C]=Cc1cccs1 + hydrogen atom, [H] | 447.9
C-H: NCC1CC1C=[C]c1cccs1 + hydrogen atom, [H] | 432.0
C-H: NCC1CC1C=Cc1[c]ccs1 + hydrogen atom, [H] | 483.6
C-H: NCC1CC1C=Cc1c[c]cs1 + hydrogen atom, [H] | 482.7
C-H: NCC1CC1C=Cc1cc[c]s1 + hydrogen atom, [H] | 491.7

Nc1ccc(C=CC2CC2CCO)cc1

C-N: amino radical, [NH2] + OCCC1CC1C=Cc1cc[c]cc1 | 436.1
C-C: Nc1cc[c]cc1 + [CH]=CC1CC1CCO | 496.3
C-C: [CH]=Cc1ccc(N)cc1 + OCCC1[CH]C1 | 463.6
C-C: Nc1ccc(C=CC2[CH]C2)cc1 + [CH2]CO | 411.0
C-C: [CH2]C1CC1C=Cc1ccc(N)cc1 + [CH2]O | 347.9
C-O: [CH2]CC1CC1C=Cc1ccc(N)cc1 + hydroxyl radical, [OH] | 393.1
N-H: [NH]c1ccc(C=CC2CC2CCO)cc1 + hydrogen atom, [H] | 367.5
C-H: Nc1[c]cc(C=CC2CC2CCO)cc1 + hydrogen atom, [H] | 472.5
C-H: Nc1c[c]c(C=CC2CC2CCO)cc1 + hydrogen atom, [H] | 467.6
C-H: Nc1ccc([C]=CC2CC2CCO)cc1 + hydrogen atom, [H] | 432.4
C-H: Nc1ccc(C=[C]C2CC2CCO)cc1 + hydrogen atom, [H] | 445.2
C-H: Nc1ccc(C=C[C]2CC2CCO)cc1 + hydrogen atom, [H] | 377.5
C-H: Nc1ccc(C=CC2[CH]C2CCO)cc1 + hydrogen atom, [H] | 454.1
C-H: Nc1ccc(C=CC2C[C]2CCO)cc1 + hydrogen atom, [H] | 436.5
C-H: Nc1ccc(C=CC2CC2[CH]CO)cc1 + hydrogen atom, [H] | 406.0
C-H: Nc1ccc(C=CC2CC2C[CH]O)cc1 + hydrogen atom, [H] | 391.8
O-H: Nc1ccc(C=CC2CC2CC[O])cc1 + hydrogen atom, [H] | 438.5

Nc1ccc(C=CC2CC2c2ccccc2)cc1

C-N: amino radical, [NH2] + [c]1ccc(C=CC2CC2c2ccccc2)cc1 | 436.3
C-C: Nc1cc[c]cc1 + [CH]=CC1CC1c1ccccc1 | 499.9
C-C: [CH]=Cc1ccc(N)cc1 + [CH]1CC1c1ccccc1 | 464.1
C-C: Nc1ccc(C=CC2[CH]C2)cc1 + phenyl radical, [c]1ccccc1 | 470.0
N-H: [NH]c1ccc(C=CC2CC2c2ccccc2)cc1 + hydrogen atom, [H] | 368.0
C-H: Nc1[c]cc(C=CC2CC2c2ccccc2)cc1 + hydrogen atom, [H] | 472.5
C-H: Nc1c[c]c(C=CC2CC2c2ccccc2)cc1 + hydrogen atom, [H] | 467.3
C-H: Nc1ccc([C]=CC2CC2c2ccccc2)cc1 + hydrogen atom, [H] | 439.1
C-H: Nc1ccc(C=[C]C2CC2c2ccccc2)cc1 + hydrogen atom, [H] | 453.3
C-H: Nc1ccc(C=C[C]2CC2c2ccccc2)cc1 + hydrogen atom, [H] | 378.1
C-H: Nc1ccc(C=CC2[CH]C2c2ccccc2)cc1 + hydrogen atom, [H] | 454.1
C-H: Nc1ccc(C=CC2C[C]2c2ccccc2)cc1 + hydrogen atom, [H] | 406.9
C-H: Nc1ccc(C=CC2CC2c2[c]cccc2)cc1 + hydrogen atom, [H] | 468.4
C-H: Nc1ccc(C=CC2CC2c2c[c]ccc2)cc1 + hydrogen atom, [H] | 470.3
C-H: Nc1ccc(C=CC2CC2c2cc[c]cc2)cc1 + hydrogen atom, [H] | 472.9

O=C(O)C1CC1C=CC1CC1

C-O: O=[C]C1CC1C=CC1CC1 + hydroxyl radical, [OH] | 464.3
C-C: O=[C]O + [CH]1CC1C=CC1CC1 | 439.8
C-C: O=C(O)C1[CH]C1 + [CH]=CC1CC1 | 467.0
C-C: [CH]=CC1CC1C(=O)O + [CH]1CC1 | 466.7
O-H: [O]C(=O)C1CC1C=CC1CC1 + hydrogen atom, [H] | 463.0
C-H: O=C(O)[C]1CC1C=CC1CC1 + hydrogen atom, [H] | 454.9
C-H: O=C(O)C1[CH]C1C=CC1CC1 + hydrogen atom, [H] | 462.2
C-H: O=C(O)C1C[C]1C=CC1CC1 + hydrogen atom, [H] | 399.9
C-H: O=C(O)C1CC1[C]=CC1CC1 + hydrogen atom, [H] | 452.9
C-H: O=C(O)C1CC1C=[C]C1CC1 + hydrogen atom, [H] | 457.6
C-H: O=C(O)C1CC1C=C[C]1CC1 + hydrogen atom, [H] | 398.7
C-H: O=C(O)C1CC1C=CC1[CH]C1 + hydrogen atom, [H] | 463.8

O=C(O)C1CC1C=CC1CO1

C-O: O=[C]C1CC1C=CC1CO1 + hydroxyl radical, [OH] | 459.5
C-C: O=[C]O + [CH]1CC1C=CC1CO1 | 433.3
C-C: O=C(O)C1[CH]C1 + [CH]=CC1CO1 | 466.9
C-C: [CH]=CC1CC1C(=O)O + [CH]1CO1 | 450.3
O-H: [O]C(=O)C1CC1C=CC1CO1 + hydrogen atom, [H] | 459.5
C-H: O=C(O)[C]1CC1C=CC1CO1 + hydrogen atom, [H] | 449.8
C-H: O=C(O)C1[CH]C1C=CC1CO1 + hydrogen atom, [H] | 457.8
C-H: O=C(O)C1C[C]1C=CC1CO1 + hydrogen atom, [H] | 399.6
C-H: O=C(O)C1CC1[C]=CC1CO1 + hydrogen atom, [H] | 456.5
C-H: O=C(O)C1CC1C=[C]C1CO1 + hydrogen atom, [H] | 460.5
C-H: O=C(O)C1CC1C=C[C]1CO1 + hydrogen atom, [H] | 386.6
C-H: O=C(O)C1CC1C=CC1[CH]O1 + hydrogen atom, [H] | 437.9

O=C(O)C1CC1C=COc1ccccc1

C-O: O=[C]C1CC1C=COc1ccccc1 + hydroxyl radical, [OH] | 460.6
C-C: O=[C]O + [CH]1CC1C=COc1ccccc1 | 437.5
C-C: O=C(O)C1[CH]C1 + [CH]=COc1ccccc1 | 479.1
C-O: [CH]=CC1CC1C(=O)O + phenoxy radical, [O]c1ccccc1 | 336.7
C-O: [O]C=CC1CC1C(=O)O + phenyl radical, [c]1ccccc1 | 314.9
O-H: [O]C(=O)C1CC1C=COc1ccccc1 + hydrogen atom, [H] | 460.5
C-H: O=C(O)[C]1CC1C=COc1ccccc1 + hydrogen atom, [H] | 453.3
C-H: O=C(O)C1[CH]C1C=COc1ccccc1 + hydrogen atom, [H] | 460.6
C-H: O=C(O)C1C[C]1C=COc1ccccc1 + hydrogen atom, [H] | 405.6
C-H: O=C(O)C1CC1[C]=COc1ccccc1 + hydrogen atom, [H] | 465.3
C-H: O=C(O)C1CC1C=[C]Oc1ccccc1 + hydrogen atom, [H] | 460.4
C-H: O=C(O)C1CC1C=COc1[c]cccc1 + hydrogen atom, [H] | 475.6
C-H: O=C(O)C1CC1C=COc1c[c]ccc1 + hydrogen atom, [H] | 473.0
C-H: O=C(O)C1CC1C=COc1cc[c]cc1 + hydrogen atom, [H] | 477.5

O=C(O)C=CC1CC1

C-O: O=[C]C=CC1CC1 + hydroxyl radical, [OH] | 454.7
C-C: O=[C]O + [CH]=CC1CC1 | 441.6
C-C: [CH]=CC(=O)O + [CH]1CC1 | 472.2
O-H: [O]C(=O)C=CC1CC1 + hydrogen atom, [H] | 456.4
C-H: O=C(O)[C]=CC1CC1 + hydrogen atom, [H] | 469.9
C-H: O=C(O)C=[C]C1CC1 + hydrogen atom, [H] | 450.7
C-H: O=C(O)C=C[C]1CC1 + hydrogen atom, [H] | 389.2
C-H: O=C(O)C=CC1[CH]C1 + hydrogen atom, [H] | 449.5

O=C(O)C=CC1CC1Cc1ccccc1

C-O: O=[C]C=CC1CC1Cc1ccccc1 + hydroxyl radical, [OH] | 462.7
C-C: O=[C]O + [CH]=CC1CC1Cc1ccccc1 | 452.4
C-C: [CH]=CC(=O)O + [CH]1CC1Cc1ccccc1 | 478.8
C-C: O=C(O)C=CC1[CH]C1 + benzyl radical, [CH2]c1ccccc1 | 362.2
C-C: [CH2]C1CC1C=CC(=O)O + phenyl radical, [c]1ccccc1 | 416.5
O-H: [O]C(=O)C=CC1CC1Cc1ccccc1 + hydrogen atom, [H] | 457.2
C-H: O=C(O)[C]=CC1CC1Cc1ccccc1 + hydrogen atom, [H] | 474.5
C-H: O=C(O)C=[C]C1CC1Cc1ccccc1 + hydrogen atom, [H] | 451.3
C-H: O=C(O)C=C[C]1CC1Cc1ccccc1 + hydrogen atom, [H] | 392.9
C-H: O=C(O)C=CC1[CH]C1Cc1ccccc1 + hydrogen atom, [H] | 454.3
C-H: O=C(O)C=CC1C[C]1Cc1ccccc1 + hydrogen atom, [H] | 442.3
C-H: O=C(O)C=CC1CC1[CH]c1ccccc1 + hydrogen atom, [H] | 359.1
C-H: O=C(O)C=CC1CC1Cc1[c]cccc1 + hydrogen atom, [H] | 470.9
C-H: O=C(O)C=CC1CC1Cc1c[c]ccc1 + hydrogen atom, [H] | 470.9
C-H: O=C(O)C=CC1CC1Cc1cc[c]cc1 + hydrogen atom, [H] | 472.4